Electron affinities of radicals, computed (isolated molecules, 298.15 K, from a machine-learned potential, ±0.5 kcal/mol)

radical: anion, electron affinity (kcal/mol)
CC(C)(C)CC=C[CH]C(N)=O: CC(C)(C)CC=C[CH-]C(N)=O, 37.1
CC(C)(C)CC=CCC([NH])=O: CC(C)(C)CC=CCC([NH-])=O, 67.7